## Calculated proton affinities (gas phase, 298.15 K, ±0.02 eV)

### C=CC(O)C(=O)OCBr

ion formed             atom  proton affinity (eV)
C=CC(O)C(=[OH+])OCBr   O     8.538
C=CC([OH2+])C(=O)OCBr  O     8.238
C=CC(O)C(=O)[OH+]CBr   O     7.764

### C=CC(O)C(=O)OCC

ion formed           atom  proton affinity (eV)
C=CC(O)C(=[OH+])OCC  O     8.817
C=CC(O)C(=O)[OH+]CC  O     8.023

### C=CC(O)C(=O)OCC(F)(F)F

ion formed                   atom  proton affinity (eV)
C=CC(O)C(=[OH+])OCC(F)(F)F   O     8.409
C=CC([OH2+])C(=O)OCC(F)(F)F  O     8.156
C=CC(O)C(=O)[OH+]CC(F)(F)F   O     7.593

### C=CC(O)C(=O)OCC(N)=O

ion formed                atom  proton affinity (eV)
C=CC(O)C(=O)OCC(N)=[OH+]  O     9.084